Computed positions (Å), relaxed molecules. Atoms in the order of the SMILES, hydrogens last

# CP(C)[C@@H]1C(=O)N[C@H]1Br

Positions:
C1 -1.296 1.656 -0.779
P2 -0.395 0.927 0.646
C3 -1.750 -0.018 1.437
C4 0.411 -0.481 -0.235
C5 1.208 -1.415 0.691
O6 0.954 -2.150 1.602
N7 2.390 -1.042 0.091
C8 1.788 -0.161 -0.861
Br9 1.981 -0.715 -2.728
H10 -1.895 0.911 -1.306
H11 -0.587 2.101 -1.477
H12 -1.951 2.447 -0.417
H13 -1.326 -0.697 2.176
H14 -2.418 0.676 1.946
H15 -2.323 -0.595 0.710
H16 -0.270 -1.005 -0.906
H17 3.348 -1.306 0.247
H18 2.128 0.870 -0.837

# O=P(O)(O)O[P@@](=O)(O)OCc1ccc(Cl)cc1

Positions:
O1 -0.440 2.732 2.998
P2 0.280 2.306 1.798
O3 0.586 3.415 0.743
O4 1.669 1.623 1.963
O5 -0.601 1.227 0.998
P6 -1.037 -0.071 1.847
O7 0.161 -0.681 2.431
O8 -2.139 0.455 2.813
O9 -1.857 -0.947 0.865
C10 -1.186 -2.017 0.136
C11 -0.305 -1.476 -0.947
C12 1.063 -1.324 -0.732
C13 1.879 -0.782 -1.718
C14 1.311 -0.396 -2.925
Cl15 2.319 0.276 -4.159
C16 -0.050 -0.541 -3.161
C17 -0.852 -1.081 -2.166
H18 0.080 4.214 0.914
H19 1.538 0.708 2.282
H20 -1.845 1.288 3.226
H21 -0.618 -2.608 0.851
H22 -2.001 -2.608 -0.268
H23 1.490 -1.618 0.218
H24 2.939 -0.659 -1.558
H25 -0.467 -0.238 -4.110
H26 -1.914 -1.196 -2.341

# O=C[C@@H](/C=C/CF)CC(=O)O

Positions:
O1 -2.040 2.203 -1.520
C2 -1.020 1.566 -1.619
C3 -0.672 0.365 -0.765
C4 0.676 0.577 -0.135
C5 1.704 -0.251 -0.302
C6 3.039 -0.073 0.336
F7 3.080 1.076 1.103
C8 -1.753 0.088 0.266
C9 -1.632 -1.299 0.831
O10 -1.042 -2.217 0.319
O11 -2.300 -1.425 1.992
H12 -0.254 1.837 -2.366
H13 -0.598 -0.487 -1.447
H14 0.791 1.446 0.503
H15 1.594 -1.138 -0.916
H16 3.271 -0.917 0.987
H17 3.822 0.005 -0.421
H18 -2.742 0.177 -0.187
H19 -1.727 0.813 1.078
H20 -2.204 -2.347 2.263

# CC(=O)O[C@@H](CCC#N)c1ccc(C)cc1

Positions:
C1 3.813 -1.637 -0.622
C2 3.179 -0.450 0.030
O3 3.756 0.462 0.562
O4 1.831 -0.517 -0.068
C5 1.103 0.609 0.443
C6 1.191 1.786 -0.530
C7 0.635 1.492 -1.927
C8 1.478 0.584 -2.707
N9 2.155 -0.117 -3.330
C10 -0.316 0.168 0.678
C11 -0.880 -0.913 0.006
C12 -2.216 -1.244 0.205
C13 -3.022 -0.509 1.073
C14 -4.457 -0.889 1.306
C15 -2.450 0.573 1.742
C16 -1.116 0.906 1.550
H17 3.367 -2.554 -0.245
H18 4.880 -1.625 -0.433
H19 3.619 -1.584 -1.693
H20 1.560 0.917 1.384
H21 0.614 2.605 -0.104
H22 2.228 2.111 -0.599
H23 0.554 2.421 -2.489
H24 -0.365 1.061 -1.859
H25 -0.272 -1.498 -0.669
H26 -2.639 -2.086 -0.327
H27 -4.542 -1.590 2.137
H28 -4.883 -1.368 0.425
H29 -5.060 -0.015 1.546
H30 -3.053 1.156 2.425
H31 -0.691 1.746 2.086

# C#C[C@@H]1C[C@H]1/C=C\N(C)C

Positions:
C1 -2.502 1.164 -2.562
C2 -1.338 1.078 -2.249
C3 0.035 0.942 -1.851
C4 0.967 0.084 -2.672
C5 0.522 -0.405 -1.332
C6 1.506 -0.438 -0.221
C7 1.300 -0.265 1.100
N8 0.142 -0.015 1.813
C9 -1.138 -0.390 1.246
C10 0.227 -0.298 3.233
H11 -3.518 1.251 -2.851
H12 0.471 1.806 -1.372
H13 1.987 0.429 -2.760
H14 0.552 -0.381 -3.553
H15 -0.236 -1.178 -1.357
H16 2.543 -0.573 -0.503
H17 2.181 -0.278 1.731
H18 -1.284 0.067 0.274
H19 -1.236 -1.478 1.149
H20 -1.925 -0.033 1.907
H21 0.142 -1.370 3.451
H22 1.177 0.060 3.625
H23 -0.575 0.221 3.754

# CP(C)COCB(O)O

Positions:
C1 2.229 -0.959 -0.994
P2 0.655 -1.802 -1.417
C3 -0.064 -0.563 -2.564
C4 -0.317 -1.414 0.098
O5 -0.303 -0.040 0.430
C6 -1.089 0.252 1.583
B7 -0.957 1.798 1.880
O8 -1.644 2.333 2.923
O9 -0.165 2.579 1.102
H10 2.070 0.076 -0.694
H11 2.721 -1.494 -0.184
H12 2.887 -0.984 -1.861
H13 -0.059 0.438 -2.137
H14 -1.090 -0.842 -2.806
H15 0.511 -0.563 -3.489
H16 0.093 -2.006 0.925
H17 -1.347 -1.752 -0.066
H18 -0.745 -0.342 2.438
H19 -2.135 -0.028 1.410
H20 -1.488 3.276 3.009
H21 0.239 2.039 0.415

# CC#CCO/C=C\CC(=O)O

Positions:
C1 1.735 -2.784 -2.481
C2 1.706 -1.379 -2.091
C3 1.674 -0.217 -1.767
C4 1.616 1.178 -1.334
O5 0.577 1.419 -0.393
C6 0.755 0.788 0.803
C7 -0.233 0.689 1.688
C8 -1.607 1.213 1.431
C9 -2.671 0.437 2.154
O10 -2.494 -0.431 2.967
O11 -3.905 0.848 1.792
H12 2.746 -3.180 -2.423
H13 1.373 -2.911 -3.499
H14 1.101 -3.371 -1.818
H15 2.577 1.477 -0.904
H16 1.403 1.832 -2.176
H17 1.747 0.395 0.990
H18 -0.030 0.209 2.634
H19 -1.710 2.254 1.752
H20 -1.835 1.212 0.366
H21 -4.526 0.321 2.308

# NC[C@@H](CO)c1ccc([N+](=O)[O-])cc1

Positions:
N1 2.399 -1.151 0.028
C2 2.367 0.257 -0.381
C3 1.069 0.582 -1.132
C4 0.981 -0.165 -2.464
O5 1.032 -1.575 -2.359
C6 -0.127 0.419 -0.220
C7 -0.392 1.423 0.718
C8 -1.457 1.325 1.600
C9 -2.260 0.197 1.537
N10 -3.386 0.076 2.470
O11 -3.579 1.000 3.248
O12 -4.061 -0.941 2.415
C13 -2.034 -0.816 0.621
C14 -0.963 -0.700 -0.259
H15 1.707 -1.318 0.748
H16 3.298 -1.384 0.424
H17 3.208 0.426 -1.056
H18 2.476 0.947 0.461
H19 1.128 1.644 -1.391
H20 1.797 0.197 -3.100
H21 0.043 0.085 -2.960
H22 1.647 -1.775 -1.635
H23 0.241 2.300 0.751
H24 -1.674 2.098 2.321
H25 -2.688 -1.674 0.602
H26 -0.772 -1.478 -0.983